Tautomeric equilibria (computed, gas phase, 298.15 K, ±0.5 kcal/mol):

| tautomer A | tautomer B | ΔH (A to B) (kcal/mol) | ΔG (A to B) (kcal/mol) |
| --- | --- | --- | --- |
| O=C(C=C(O)CCO)c1ccc(C(F)(F)F)cc1 | O=C(CCO)CC(=O)c1ccc(C(F)(F)F)cc1 | 2.2 | 1.4 |
| OCC=C(O)C=C(O)c1ccc(C(F)(F)F)cc1 | O=C(CCO)CC(=O)c1ccc(C(F)(F)F)cc1 | -12.3 | -12.4 |
| O=C(C=C(O)c1ccc(C(F)(F)F)cc1)CCO | O=C(CCO)CC(=O)c1ccc(C(F)(F)F)cc1 | 3.5 | 2.8 |
| O=C(CC(O)=CCO)c1ccc(C(F)(F)F)cc1 | O=C(CCO)CC(=O)c1ccc(C(F)(F)F)cc1 | -10.2 | -10.3 |
| OC(=CF)C=C(O)CF | O=C(CF)CC(=O)CF | -16.3 | -17.2 |
| O=C(CF)CC(O)=CF | O=C(CF)CC(=O)CF | -10.1 | -10.4 |
| O=C(C=C(O)CF)CF | O=C(CF)CC(=O)CF | 3.5 | 2.5 |
| OC(=CF)CC(O)=CF | O=C(CF)CC(=O)CF | -18.3 | -19.3 |
| OCC(O)=CC(O)=C1CO1 | O=C(CO)CC(=O)C1CO1 | -29.2 | -28.6 |
| O=C(C=C(O)CO)C1CO1 | O=C(CO)CC(=O)C1CO1 | 0.4 | 0.0 |
| O=C(CO)CC(O)=C1CO1 | O=C(CO)CC(=O)C1CO1 | -20.7 | -20.5 |
| O=C(CC(O)=CO)C1CO1 | O=C(CO)CC(=O)C1CO1 | -7.4 | -7.7 |